## Bond strengths (computed, gas phase, 298.15 K, from a machine-learned potential, ±0.02 eV)

### Cc1ccc2ccc(O)cc2n1

bond: radicals formed, bond dissociation enthalpy (eV)
- C-H: Cc1ccc2ccc(O)[c]c2n1 + [H], 5.019
- C-H: Cc1ccc2c[c]c(O)cc2n1 + [H], 4.958
- C-H: Cc1[c]cc2ccc(O)cc2n1 + [H], 4.898
- C-H: Cc1ccc2[c]cc(O)cc2n1 + [H], 4.898
- C-O: Cc1ccc2cc[c]cc2n1 + [OH], 4.867
- C-H: Cc1c[c]c2ccc(O)cc2n1 + [H], 4.867
- C-C: [CH3] + Oc1ccc2cc[c]nc2c1, 4.296
- C-H: [CH2]c1ccc2ccc(O)cc2n1 + [H], 3.937
- O-H: Cc1ccc2ccc([O])cc2n1 + [H], 3.798

### Nc1cccc(NCc2ccccc2)c1

- C-H: Nc1[c]ccc(NCc2ccccc2)c1 + [H], 4.953
- C-H: Nc1cc[c]c(NCc2ccccc2)c1 + [H], 4.946
- C-H: Nc1[c]c(NCc2ccccc2)ccc1 + [H], 4.914
- C-H: Nc1cccc(NCc2cc[c]cc2)c1 + [H], 4.892
- C-H: Nc1cccc(NCc2[c]cccc2)c1 + [H], 4.871
- C-H: Nc1cccc(NCc2c[c]ccc2)c1 + [H], 4.869
- C-H: Nc1c[c]cc(NCc2ccccc2)c1 + [H], 4.867
- C-N: [NH2] + [c]1cccc(NCc2ccccc2)c1, 4.520
- C-N: Nc1c[c]ccc1 + [NH]Cc1ccccc1, 4.394
- C-C: [CH2]Nc1cccc(N)c1 + [c]1ccccc1, 4.076
- N-H: [NH]c1cccc(NCc2ccccc2)c1 + [H], 3.929
- N-H: Nc1cccc([N]Cc2ccccc2)c1 + [H], 3.880
- C-H: Nc1cccc(N[CH]c2ccccc2)c1 + [H], 3.470
- C-N: [NH]c1cccc(N)c1 + [CH2]c1ccccc1, 2.651

### N#CCC=NCC#N

- C-C: [C]#N + [CH2]C=NCC#N, 4.646
- C-C: [CH2]N=CCC#N + [C]#N, 4.530
- C-H: N#CC[C]=NCC#N + [H], 4.328
- C-H: N#C[CH]C=NCC#N + [H], 3.702
- C-H: N#C[CH]N=CCC#N + [H], 3.611
- C-C: [CH2]C#N + [CH]=NCC#N, 3.568
- C-N: [N]=CCC#N + [CH2]C#N, 2.861